# Bond lengths and angles (calculated, isolated molecules, atoms numbered as in the SMILES, hydrogens last)

## O=C/C=C/C=N/OC(F)(F)F

bond	length (Å)
O1=C2	1.210
C2-C3	1.469
C3=C4	1.342
C4-C5	1.447
C5=N6	1.280
N6-O7	1.408
O7-C8	1.367
C8-F9	1.324
C8-F10	1.324
C8-F11	1.319

angle	value (degrees)
O1-C2-C3	123.5
C2-C3-C4	120.5
C3-C4-C5	122.6
C4-C5-N6	118.0
C5-N6-O7	109.1
N6-O7-C8	109.0
O7-C8-F9	112.2
O7-C8-F10	112.2
O7-C8-F11	106.1
F9-C8-F10	108.1
F9-C8-F11	109.1
F10-C8-F11	109.1

## O=C/C=C/C=N\OC(F)(F)F

bond	length (Å)
O1=C2	1.210
C2-C3	1.471
C3=C4	1.342
C4-C5	1.452
C5=N6	1.281
N6-O7	1.413
O7-C8	1.366
C8-F9	1.323
C8-F10	1.320
C8-F11	1.323

angle	value (degrees)
O1-C2-C3	123.3
C2-C3-C4	120.6
C3-C4-C5	121.4
C4-C5-N6	127.7
C5-N6-O7	110.3
N6-O7-C8	108.6
O7-C8-F9	112.3
O7-C8-F10	106.0
O7-C8-F11	112.2
F9-C8-F10	109.1
F9-C8-F11	108.1
F10-C8-F11	109.1

## O=C/C=C\C=N\OC(F)(F)F

bond	length (Å)
O1=C2	1.212
C2-C3	1.477
C3=C4	1.346
C4-C5	1.451
C5=N6	1.282
N6-O7	1.408
O7-C8	1.365
C8-F9	1.319
C8-F10	1.325
C8-F11	1.325

angle	value (degrees)
O1-C2-C3	125.3
C2-C3-C4	126.1
C3-C4-C5	125.8
C4-C5-N6	115.6
C5-N6-O7	109.1
N6-O7-C8	108.9
O7-C8-F9	106.2
O7-C8-F10	112.3
O7-C8-F11	112.3
F9-C8-F10	109.0
F9-C8-F11	109.1
F10-C8-F11	107.9

## COC(CCO)(CCC#N)OC

bond	length (Å)
C1-O2	1.420
O2-C3	1.410
C3-C4	1.525
C4-C5	1.524
C5-O6	1.415
C3-C7	1.528
C7-C8	1.532
C8-C9	1.463
C9#N10	1.156
C3-O11	1.422
O11-C12	1.421

angle	value (degrees)
C1-O2-C3	116.0
O2-C3-C4	112.3
O2-C3-C7	104.0
O2-C3-O11	110.6
C4-C3-C7	114.7
C4-C3-O11	104.9
C7-C3-O11	110.4
C3-C4-C5	115.0
C4-C5-O6	112.8
C3-C7-C8	114.5
C7-C8-C9	114.0
C8-C9-N10	179.3
C3-O11-C12	116.5